Vibrations, computed (gas phase, harmonic)

**COC[C@H](CC=O)[S@@](C)=O, C6H12O3S**

Frequencies (harmonic, cm-1): 39, 56, 78, 105, 143, 166, 209, 211, 215, 236, 243, 298, 338, 354, 464, 583, 610, 696, 761, 787, 877, 940, 958, 971, 989, 1041, 1098, 1104, 1141, 1179, 1190, 1219, 1235, 1262, 1294, 1334, 1344, 1396, 1415, 1423, 1449, 1455, 1476, 1483, 1501, 1512, 1529, 1777, 2939, 2984, 3003, 3024, 3041, 3053, 3058, 3063, 3088, 3146, 3156, 3171
Zero-point energy: 472.0 kJ/mol
Entropy at 298.15 K (vibrations below 60 cm^-1 counted as 60): 461.7 J/(mol K)
Rotational constants (GHz): 1.220, 0.945, 0.619

**CC(C)(C)N[C@H](C(N)=O)C(=O)O, C7H14N2O3**

Frequencies (harmonic, cm-1): 39, 62, 77, 105, 144, 214, 218, 264, 271, 293, 297, 317, 374, 396, 407, 466, 486, 494, 562, 588, 612, 648, 690, 746, 789, 854, 927, 935, 949, 950, 964, 967, 1010, 1058, 1067, 1140, 1176, 1225, 1251, 1257, 1282, 1295, 1326, 1382, 1408, 1411, 1434, 1466, 1485, 1488, 1491, 1494, 1513, 1523, 1536, 1629, 1769, 1818, 3033, 3034, 3038, 3066, 3108, 3111, 3113, 3118, 3122, 3127, 3317, 3454, 3540, 3697
Zero-point energy: 579.7 kJ/mol
Entropy at 298.15 K (vibrations below 60 cm^-1 counted as 60): 467.8 J/(mol K)
Rotational constants (GHz): 1.268, 0.720, 0.554

**O[C@H](CF)Cc1ccc(F)cc1, C9H10F2O**

Frequencies (harmonic, cm-1): 39, 42, 75, 124, 188, 228, 316, 324, 354, 361, 422, 427, 434, 508, 556, 642, 650, 724, 787, 829, 834, 859, 868, 935, 957, 978, 981, 1036, 1039, 1105, 1125, 1138, 1178, 1193, 1231, 1261, 1267, 1285, 1319, 1336, 1355, 1388, 1411, 1433, 1451, 1496, 1508, 1554, 1643, 1660, 3054, 3063, 3078, 3108, 3138, 3177, 3181, 3215, 3216, 3818
Zero-point energy: 460.0 kJ/mol
Entropy at 298.15 K (vibrations below 60 cm^-1 counted as 60): 436.4 J/(mol K)
Rotational constants (GHz): 2.179, 0.453, 0.408

**CC(=O)Nc1cc(C(N)=O)ccn1, C8H9N3O2**

Frequencies (harmonic, cm-1): 33, 42, 58, 77, 113, 157, 229, 248, 270, 321, 364, 384, 424, 488, 534, 555, 571, 604, 628, 650, 698, 756, 760, 776, 880, 916, 941, 982, 998, 1012, 1031, 1060, 1093, 1118, 1149, 1245, 1274, 1290, 1318, 1394, 1406, 1450, 1475, 1492, 1500, 1564, 1617, 1629, 1658, 1755, 1761, 3057, 3135, 3166, 3186, 3228, 3250, 3611, 3624, 3747
Zero-point energy: 447.1 kJ/mol
Entropy at 298.15 K (vibrations below 60 cm^-1 counted as 60): 466.2 J/(mol K)
Rotational constants (GHz): 1.473, 0.488, 0.369

**C1NC[C@H]2CSCC[C@H]2N1, C7H14N2S**

Frequencies (harmonic, cm-1): 123, 155, 198, 253, 303, 337, 347, 381, 408, 466, 540, 632, 651, 697, 779, 781, 809, 830, 878, 901, 928, 947, 965, 998, 1037, 1044, 1073, 1113, 1130, 1160, 1167, 1188, 1212, 1237, 1253, 1283, 1309, 1321, 1333, 1349, 1377, 1385, 1394, 1399, 1421, 1458, 1467, 1472, 1486, 1489, 1502, 1511, 2912, 2955, 3013, 3024, 3039, 3051, 3060, 3077, 3084, 3100, 3107, 3117, 3499, 3522
Zero-point energy: 564.8 kJ/mol
Entropy at 298.15 K (vibrations below 60 cm^-1 counted as 60): 380.9 J/(mol K)
Rotational constants (GHz): 2.112, 0.918, 0.752

**CCC[C@](N)(O)c1ccco1, C8H13NO2**

Frequencies (harmonic, cm-1): 54, 65, 70, 149, 189, 193, 247, 274, 315, 325, 352, 380, 384, 514, 542, 609, 633, 722, 748, 755, 832, 864, 883, 893, 899, 913, 930, 996, 1024, 1042, 1071, 1089, 1101, 1140, 1162, 1186, 1224, 1253, 1256, 1312, 1330, 1352, 1397, 1407, 1418, 1438, 1485, 1503, 1508, 1519, 1552, 1641, 1670, 3026, 3034, 3047, 3068, 3089, 3111, 3117, 3262, 3278, 3293, 3504, 3589, 3812
Zero-point energy: 538.5 kJ/mol
Entropy at 298.15 K (vibrations below 60 cm^-1 counted as 60): 440.6 J/(mol K)
Rotational constants (GHz): 1.499, 0.825, 0.692